Conformers of CC/C=[O+]\[O-], computed (isolated molecules, atoms numbered as in the SMILES, hydrogens last, from a machine-learned potential, ±0.4 kJ/mol)

{"conformer": "1", "shape": "C1-C2-C3-O4 -180°", "delta_e_kj_per_mol": 0.0}
{"conformer": "2", "shape": "C1-C2-C3-O4 75°", "delta_e_kj_per_mol": 1.8}